Calculated bond strengths (gas phase, 298.15 K, ±0.5 kcal/mol)

C=CCC(C=C)OC(=O)COC:

{"bond": "C-H", "radicals_formed": "[CH]=CC(CC=C)OC(=O)COC + [H]", "bond_dissociation_enthalpy_kcal_per_mol": 111.9}
{"bond": "C-H", "radicals_formed": "[CH]=CCC(C=C)OC(=O)COC + [H]", "bond_dissociation_enthalpy_kcal_per_mol": 111.3}
{"bond": "C-H", "radicals_formed": "C=[C]C(CC=C)OC(=O)COC + [H]", "bond_dissociation_enthalpy_kcal_per_mol": 109.4}
{"bond": "C-H", "radicals_formed": "C=[C]CC(C=C)OC(=O)COC + [H]", "bond_dissociation_enthalpy_kcal_per_mol": 108.8}
{"bond": "C-C", "radicals_formed": "[CH]=C + [CH2]C(C=C)OC(=O)COC", "bond_dissociation_enthalpy_kcal_per_mol": 101.9}
{"bond": "C-C", "radicals_formed": "C=CC[CH]OC(=O)COC + [CH]=C", "bond_dissociation_enthalpy_kcal_per_mol": 99.9}
{"bond": "C-O", "radicals_formed": "C=CCC([O])C=C + COC[C]=O", "bond_dissociation_enthalpy_kcal_per_mol": 99.9}
{"bond": "C-H", "radicals_formed": "[CH2]OCC(=O)OC(C=C)CC=C + [H]", "bond_dissociation_enthalpy_kcal_per_mol": 97.2}
{"bond": "C-H", "radicals_formed": "C=CCC(C=C)OC(=O)[CH]OC + [H]", "bond_dissociation_enthalpy_kcal_per_mol": 88.5}
{"bond": "C-H", "radicals_formed": "C=C[CH]C(C=C)OC(=O)COC + [H]", "bond_dissociation_enthalpy_kcal_per_mol": 87.7}
{"bond": "C-C", "radicals_formed": "C=CCC(C=C)O[C]=O + [CH2]OC", "bond_dissociation_enthalpy_kcal_per_mol": 87.6}
{"bond": "C-H", "radicals_formed": "C=CC[C](C=C)OC(=O)COC + [H]", "bond_dissociation_enthalpy_kcal_per_mol": 85.4}
{"bond": "C-O", "radicals_formed": "C=CCC(C=C)OC(=O)C[O] + [CH3]", "bond_dissociation_enthalpy_kcal_per_mol": 85.1}
{"bond": "C-O", "radicals_formed": "[CH2]C(=O)OC(C=C)CC=C + C[O]", "bond_dissociation_enthalpy_kcal_per_mol": 79.7}
{"bond": "C-O", "radicals_formed": "C=C[CH]CC=C + COCC([O])=O", "bond_dissociation_enthalpy_kcal_per_mol": 77.3}
{"bond": "C-C", "radicals_formed": "[CH2]C=C + C=C[CH]OC(=O)COC", "bond_dissociation_enthalpy_kcal_per_mol": 60.3}

C=CCC(C=C)OC(=O)Cc1ccccc1:

{"bond": "C-H", "radicals_formed": "C=CCC(C=C)OC(=O)Cc1[c]cccc1 + [H]", "bond_dissociation_enthalpy_kcal_per_mol": 113.0}
{"bond": "C-H", "radicals_formed": "C=CCC(C=C)OC(=O)Cc1cc[c]cc1 + [H]", "bond_dissociation_enthalpy_kcal_per_mol": 112.9}
{"bond": "C-H", "radicals_formed": "C=CCC(C=C)OC(=O)Cc1c[c]ccc1 + [H]", "bond_dissociation_enthalpy_kcal_per_mol": 112.6}
{"bond": "C-H", "radicals_formed": "[CH]=CC(CC=C)OC(=O)Cc1ccccc1 + [H]", "bond_dissociation_enthalpy_kcal_per_mol": 111.8}
{"bond": "C-H", "radicals_formed": "[CH]=CCC(C=C)OC(=O)Cc1ccccc1 + [H]", "bond_dissociation_enthalpy_kcal_per_mol": 111.3}
{"bond": "C-H", "radicals_formed": "C=[C]C(CC=C)OC(=O)Cc1ccccc1 + [H]", "bond_dissociation_enthalpy_kcal_per_mol": 109.3}
{"bond": "C-H", "radicals_formed": "C=[C]CC(C=C)OC(=O)Cc1ccccc1 + [H]", "bond_dissociation_enthalpy_kcal_per_mol": 108.6}
{"bond": "C-C", "radicals_formed": "[CH]=C + [CH2]C(C=C)OC(=O)Cc1ccccc1", "bond_dissociation_enthalpy_kcal_per_mol": 102.7}
{"bond": "C-O", "radicals_formed": "C=CCC([O])C=C + O=[C]Cc1ccccc1", "bond_dissociation_enthalpy_kcal_per_mol": 101.9}
{"bond": "C-C", "radicals_formed": "C=CC[CH]OC(=O)Cc1ccccc1 + [CH]=C", "bond_dissociation_enthalpy_kcal_per_mol": 100.6}
{"bond": "C-C", "radicals_formed": "[CH2]C(=O)OC(C=C)CC=C + [c]1ccccc1", "bond_dissociation_enthalpy_kcal_per_mol": 99.9}
{"bond": "C-H", "radicals_formed": "C=C[CH]C(C=C)OC(=O)Cc1ccccc1 + [H]", "bond_dissociation_enthalpy_kcal_per_mol": 87.9}
{"bond": "C-H", "radicals_formed": "C=CCC(C=C)OC(=O)[CH]c1ccccc1 + [H]", "bond_dissociation_enthalpy_kcal_per_mol": 86.3}
{"bond": "C-H", "radicals_formed": "C=CC[C](C=C)OC(=O)Cc1ccccc1 + [H]", "bond_dissociation_enthalpy_kcal_per_mol": 85.6}
{"bond": "C-C", "radicals_formed": "C=CCC(C=C)O[C]=O + [CH2]c1ccccc1", "bond_dissociation_enthalpy_kcal_per_mol": 81.7}
{"bond": "C-O", "radicals_formed": "C=C[CH]CC=C + [O]C(=O)Cc1ccccc1", "bond_dissociation_enthalpy_kcal_per_mol": 77.3}
{"bond": "C-C", "radicals_formed": "[CH2]C=C + C=C[CH]OC(=O)Cc1ccccc1", "bond_dissociation_enthalpy_kcal_per_mol": 61.4}

C=CCCC(=O)OC(C=C)C(N)=O:

{"bond": "N-H", "radicals_formed": "C=CCCC(=O)OC(C=C)C([NH])=O + [H]", "bond_dissociation_enthalpy_kcal_per_mol": 114.2}
{"bond": "C-H", "radicals_formed": "[CH]=CC(OC(=O)CCC=C)C(N)=O + [H]", "bond_dissociation_enthalpy_kcal_per_mol": 112.1}
{"bond": "C-H", "radicals_formed": "[CH]=CCCC(=O)OC(C=C)C(N)=O + [H]", "bond_dissociation_enthalpy_kcal_per_mol": 111.5}
{"bond": "C-H", "radicals_formed": "C=[C]C(OC(=O)CCC=C)C(N)=O + [H]", "bond_dissociation_enthalpy_kcal_per_mol": 111.4}
{"bond": "C-H", "radicals_formed": "C=[C]CCC(=O)OC(C=C)C(N)=O + [H]", "bond_dissociation_enthalpy_kcal_per_mol": 108.2}
{"bond": "C-C", "radicals_formed": "[CH]=C + [CH2]CC(=O)OC(C=C)C(N)=O", "bond_dissociation_enthalpy_kcal_per_mol": 102.2}
{"bond": "C-N", "radicals_formed": "C=CCCC(=O)OC([C]=O)C=C + [NH2]", "bond_dissociation_enthalpy_kcal_per_mol": 101.7}
{"bond": "C-O", "radicals_formed": "C=CCC[C]=O + C=CC([O])C(N)=O", "bond_dissociation_enthalpy_kcal_per_mol": 98.5}
{"bond": "C-H", "radicals_formed": "C=CC[CH]C(=O)OC(C=C)C(N)=O + [H]", "bond_dissociation_enthalpy_kcal_per_mol": 94.6}
{"bond": "C-C", "radicals_formed": "[CH2]CC=C + C=CC(O[C]=O)C(N)=O", "bond_dissociation_enthalpy_kcal_per_mol": 94.6}
{"bond": "C-C", "radicals_formed": "C=CCCC(=O)O[CH]C(N)=O + [CH]=C", "bond_dissociation_enthalpy_kcal_per_mol": 94.2}
{"bond": "C-H", "radicals_formed": "C=C[CH]CC(=O)OC(C=C)C(N)=O + [H]", "bond_dissociation_enthalpy_kcal_per_mol": 87.3}
{"bond": "C-H", "radicals_formed": "C=CCCC(=O)O[C](C=C)C(N)=O + [H]", "bond_dissociation_enthalpy_kcal_per_mol": 82.3}
{"bond": "C-C", "radicals_formed": "[CH2]C=C + [CH2]C(=O)OC(C=C)C(N)=O", "bond_dissociation_enthalpy_kcal_per_mol": 72.8}
{"bond": "C-O", "radicals_formed": "C=CCCC([O])=O + C=C[CH]C(N)=O", "bond_dissociation_enthalpy_kcal_per_mol": 71.5}
{"bond": "C-C", "radicals_formed": "C=C[CH]OC(=O)CCC=C + N[C]=O", "bond_dissociation_enthalpy_kcal_per_mol": 70.9}

C=CCCC(=O)OC(C=C)CC:

{"bond": "C-H", "radicals_formed": "[CH]=CC(CC)OC(=O)CCC=C + [H]", "bond_dissociation_enthalpy_kcal_per_mol": 111.5}
{"bond": "C-H", "radicals_formed": "[CH]=CCCC(=O)OC(C=C)CC + [H]", "bond_dissociation_enthalpy_kcal_per_mol": 111.3}
{"bond": "C-H", "radicals_formed": "C=[C]C(CC)OC(=O)CCC=C + [H]", "bond_dissociation_enthalpy_kcal_per_mol": 108.9}
{"bond": "C-H", "radicals_formed": "C=[C]CCC(=O)OC(C=C)CC + [H]", "bond_dissociation_enthalpy_kcal_per_mol": 107.8}
{"bond": "C-H", "radicals_formed": "[CH2]CC(C=C)OC(=O)CCC=C + [H]", "bond_dissociation_enthalpy_kcal_per_mol": 101.9}
{"bond": "C-O", "radicals_formed": "C=CCC[C]=O + C=CC([O])CC", "bond_dissociation_enthalpy_kcal_per_mol": 100.5}
{"bond": "C-H", "radicals_formed": "C=CCCC(=O)OC([CH]C)C=C + [H]", "bond_dissociation_enthalpy_kcal_per_mol": 100.2}
{"bond": "C-C", "radicals_formed": "[CH]=C + [CH2]CC(=O)OC(C=C)CC", "bond_dissociation_enthalpy_kcal_per_mol": 100.2}
{"bond": "C-C", "radicals_formed": "C=CCCC(=O)O[CH]CC + [CH]=C", "bond_dissociation_enthalpy_kcal_per_mol": 99.1}
{"bond": "C-H", "radicals_formed": "C=CC[CH]C(=O)OC(C=C)CC + [H]", "bond_dissociation_enthalpy_kcal_per_mol": 94.7}
{"bond": "C-C", "radicals_formed": "[CH2]CC=C + C=CC(CC)O[C]=O", "bond_dissociation_enthalpy_kcal_per_mol": 92.8}
{"bond": "C-C", "radicals_formed": "[CH2]C(C=C)OC(=O)CCC=C + [CH3]", "bond_dissociation_enthalpy_kcal_per_mol": 91.2}
{"bond": "C-H", "radicals_formed": "C=C[CH]CC(=O)OC(C=C)CC + [H]", "bond_dissociation_enthalpy_kcal_per_mol": 85.7}
{"bond": "C-H", "radicals_formed": "C=CCCC(=O)O[C](C=C)CC + [H]", "bond_dissociation_enthalpy_kcal_per_mol": 85.1}
{"bond": "C-O", "radicals_formed": "C=CCCC([O])=O + C=C[CH]CC", "bond_dissociation_enthalpy_kcal_per_mol": 76.3}
{"bond": "C-C", "radicals_formed": "C=C[CH]OC(=O)CCC=C + [CH2]C", "bond_dissociation_enthalpy_kcal_per_mol": 74.0}
{"bond": "C-C", "radicals_formed": "[CH2]C=C + [CH2]C(=O)OC(C=C)CC", "bond_dissociation_enthalpy_kcal_per_mol": 71.4}

C=CCCC(=O)OC(C=C)CCl:

{"bond": "C-H", "radicals_formed": "[CH]=CC(CCl)OC(=O)CCC=C + [H]", "bond_dissociation_enthalpy_kcal_per_mol": 111.3}
{"bond": "C-H", "radicals_formed": "[CH]=CCCC(=O)OC(C=C)CCl + [H]", "bond_dissociation_enthalpy_kcal_per_mol": 110.9}
{"bond": "C-H", "radicals_formed": "C=[C]C(CCl)OC(=O)CCC=C + [H]", "bond_dissociation_enthalpy_kcal_per_mol": 109.9}
{"bond": "C-H", "radicals_formed": "C=[C]CCC(=O)OC(C=C)CCl + [H]", "bond_dissociation_enthalpy_kcal_per_mol": 108.0}
{"bond": "C-O", "radicals_formed": "C=CCC[C]=O + C=CC([O])CCl", "bond_dissociation_enthalpy_kcal_per_mol": 101.5}
{"bond": "C-C", "radicals_formed": "[CH]=C + [CH2]CC(=O)OC(C=C)CCl", "bond_dissociation_enthalpy_kcal_per_mol": 100.9}
{"bond": "C-H", "radicals_formed": "C=CCCC(=O)OC([CH]Cl)C=C + [H]", "bond_dissociation_enthalpy_kcal_per_mol": 98.4}
{"bond": "C-C", "radicals_formed": "C=CCCC(=O)O[CH]CCl + [CH]=C", "bond_dissociation_enthalpy_kcal_per_mol": 97.4}
{"bond": "C-H", "radicals_formed": "C=CC[CH]C(=O)OC(C=C)CCl + [H]", "bond_dissociation_enthalpy_kcal_per_mol": 94.8}
{"bond": "C-C", "radicals_formed": "[CH2]CC=C + C=CC(CCl)O[C]=O", "bond_dissociation_enthalpy_kcal_per_mol": 94.3}
{"bond": "C-H", "radicals_formed": "C=C[CH]CC(=O)OC(C=C)CCl + [H]", "bond_dissociation_enthalpy_kcal_per_mol": 86.1}
{"bond": "C-Cl", "radicals_formed": "[CH2]C(C=C)OC(=O)CCC=C + [Cl]", "bond_dissociation_enthalpy_kcal_per_mol": 85.1}
{"bond": "C-H", "radicals_formed": "C=CCCC(=O)O[C](C=C)CCl + [H]", "bond_dissociation_enthalpy_kcal_per_mol": 84.3}
{"bond": "C-O", "radicals_formed": "C=CCCC([O])=O + C=C[CH]CCl", "bond_dissociation_enthalpy_kcal_per_mol": 75.4}
{"bond": "C-C", "radicals_formed": "C=C[CH]OC(=O)CCC=C + [CH2]Cl", "bond_dissociation_enthalpy_kcal_per_mol": 72.3}
{"bond": "C-C", "radicals_formed": "[CH2]C=C + [CH2]C(=O)OC(C=C)CCl", "bond_dissociation_enthalpy_kcal_per_mol": 71.8}

C=CCCC(=O)OC(C=C)c1ccc(N)cc1:

{"bond": "C-H", "radicals_formed": "C=CCCC(=O)OC(C=C)c1[c]cc(N)cc1 + [H]", "bond_dissociation_enthalpy_kcal_per_mol": 113.7}
{"bond": "C-H", "radicals_formed": "C=CCCC(=O)OC(C=C)c1c[c]c(N)cc1 + [H]", "bond_dissociation_enthalpy_kcal_per_mol": 113.2}
{"bond": "C-H", "radicals_formed": "[CH]=CC(OC(=O)CCC=C)c1ccc(N)cc1 + [H]", "bond_dissociation_enthalpy_kcal_per_mol": 112.3}
{"bond": "C-H", "radicals_formed": "[CH]=CCCC(=O)OC(C=C)c1ccc(N)cc1 + [H]", "bond_dissociation_enthalpy_kcal_per_mol": 111.5}
{"bond": "C-H", "radicals_formed": "C=[C]C(OC(=O)CCC=C)c1ccc(N)cc1 + [H]", "bond_dissociation_enthalpy_kcal_per_mol": 109.6}
{"bond": "C-H", "radicals_formed": "C=[C]CCC(=O)OC(C=C)c1ccc(N)cc1 + [H]", "bond_dissociation_enthalpy_kcal_per_mol": 108.1}
{"bond": "C-N", "radicals_formed": "C=CCCC(=O)OC(C=C)c1cc[c]cc1 + [NH2]", "bond_dissociation_enthalpy_kcal_per_mol": 104.7}
{"bond": "C-C", "radicals_formed": "[CH]=C + [CH2]CC(=O)OC(C=C)c1ccc(N)cc1", "bond_dissociation_enthalpy_kcal_per_mol": 101.3}
{"bond": "C-O", "radicals_formed": "C=CCC[C]=O + C=CC([O])c1ccc(N)cc1", "bond_dissociation_enthalpy_kcal_per_mol": 101.1}
{"bond": "C-H", "radicals_formed": "C=CC[CH]C(=O)OC(C=C)c1ccc(N)cc1 + [H]", "bond_dissociation_enthalpy_kcal_per_mol": 95.9}
{"bond": "C-C", "radicals_formed": "[CH2]CC=C + C=CC(O[C]=O)c1ccc(N)cc1", "bond_dissociation_enthalpy_kcal_per_mol": 94.2}
{"bond": "N-H", "radicals_formed": "C=CCCC(=O)OC(C=C)c1ccc([NH])cc1 + [H]", "bond_dissociation_enthalpy_kcal_per_mol": 91.2}
{"bond": "C-C", "radicals_formed": "C=C[CH]OC(=O)CCC=C + Nc1cc[c]cc1", "bond_dissociation_enthalpy_kcal_per_mol": 89.0}
{"bond": "C-C", "radicals_formed": "C=CCCC(=O)O[CH]c1ccc(N)cc1 + [CH]=C", "bond_dissociation_enthalpy_kcal_per_mol": 88.2}
{"bond": "C-H", "radicals_formed": "C=C[CH]CC(=O)OC(C=C)c1ccc(N)cc1 + [H]", "bond_dissociation_enthalpy_kcal_per_mol": 87.3}
{"bond": "C-H", "radicals_formed": "C=CCCC(=O)O[C](C=C)c1ccc(N)cc1 + [H]", "bond_dissociation_enthalpy_kcal_per_mol": 79.7}
{"bond": "C-C", "radicals_formed": "[CH2]C=C + [CH2]C(=O)OC(C=C)c1ccc(N)cc1", "bond_dissociation_enthalpy_kcal_per_mol": 72.6}
{"bond": "C-O", "radicals_formed": "C=CCCC([O])=O + C=C[CH]c1ccc(N)cc1", "bond_dissociation_enthalpy_kcal_per_mol": 68.5}

C=CCCC(=O)OCC=C:

{"bond": "C-H", "radicals_formed": "[CH]=CCOC(=O)CCC=C + [H]", "bond_dissociation_enthalpy_kcal_per_mol": 111.3}
{"bond": "C-H", "radicals_formed": "[CH]=CCCC(=O)OCC=C + [H]", "bond_dissociation_enthalpy_kcal_per_mol": 111.0}
{"bond": "C-H", "radicals_formed": "C=[C]COC(=O)CCC=C + [H]", "bond_dissociation_enthalpy_kcal_per_mol": 109.6}
{"bond": "C-H", "radicals_formed": "C=[C]CCC(=O)OCC=C + [H]", "bond_dissociation_enthalpy_kcal_per_mol": 108.2}
{"bond": "C-C", "radicals_formed": "[CH]=C + [CH2]CC(=O)OCC=C", "bond_dissociation_enthalpy_kcal_per_mol": 100.4}
{"bond": "C-O", "radicals_formed": "C=CCC[C]=O + C=CC[O]", "bond_dissociation_enthalpy_kcal_per_mol": 100.1}
{"bond": "C-C", "radicals_formed": "[CH2]OC(=O)CCC=C + [CH]=C", "bond_dissociation_enthalpy_kcal_per_mol": 99.4}
{"bond": "C-H", "radicals_formed": "C=CC[CH]C(=O)OCC=C + [H]", "bond_dissociation_enthalpy_kcal_per_mol": 94.5}
{"bond": "C-C", "radicals_formed": "[CH2]CC=C + C=CCO[C]=O", "bond_dissociation_enthalpy_kcal_per_mol": 93.9}
{"bond": "C-H", "radicals_formed": "C=C[CH]CC(=O)OCC=C + [H]", "bond_dissociation_enthalpy_kcal_per_mol": 85.7}
{"bond": "C-H", "radicals_formed": "C=C[CH]OC(=O)CCC=C + [H]", "bond_dissociation_enthalpy_kcal_per_mol": 83.2}
{"bond": "C-O", "radicals_formed": "C=CCCC([O])=O + [CH2]C=C", "bond_dissociation_enthalpy_kcal_per_mol": 74.1}
{"bond": "C-C", "radicals_formed": "[CH2]C=C + [CH2]C(=O)OCC=C", "bond_dissociation_enthalpy_kcal_per_mol": 71.6}

C=CCOC(=O)CB(O)O:

{"bond": "B-O", "radicals_formed": "C=CCOC(=O)C[B]O + [OH]", "bond_dissociation_enthalpy_kcal_per_mol": 152.2}
{"bond": "O-H", "radicals_formed": "C=CCOC(=O)CB([O])O + [H]", "bond_dissociation_enthalpy_kcal_per_mol": 117.9}
{"bond": "C-H", "radicals_formed": "[CH]=CCOC(=O)CB(O)O + [H]", "bond_dissociation_enthalpy_kcal_per_mol": 113.0}
{"bond": "C-H", "radicals_formed": "C=[C]COC(=O)CB(O)O + [H]", "bond_dissociation_enthalpy_kcal_per_mol": 109.8}
{"bond": "C-B", "radicals_formed": "[CH2]C(=O)OCC=C + O[B]O", "bond_dissociation_enthalpy_kcal_per_mol": 105.1}
{"bond": "C-O", "radicals_formed": "C=CC[O] + O=[C]CB(O)O", "bond_dissociation_enthalpy_kcal_per_mol": 101.7}
{"bond": "C-C", "radicals_formed": "[CH]=C + [CH2]OC(=O)CB(O)O", "bond_dissociation_enthalpy_kcal_per_mol": 99.7}
{"bond": "C-H", "radicals_formed": "C=CCOC(=O)[CH]B(O)O + [H]", "bond_dissociation_enthalpy_kcal_per_mol": 96.2}
{"bond": "C-C", "radicals_formed": "C=CCO[C]=O + [CH2]B(O)O", "bond_dissociation_enthalpy_kcal_per_mol": 94.2}
{"bond": "C-H", "radicals_formed": "C=C[CH]OC(=O)CB(O)O + [H]", "bond_dissociation_enthalpy_kcal_per_mol": 84.2}
{"bond": "C-O", "radicals_formed": "[CH2]C=C + [O]C(=O)CB(O)O", "bond_dissociation_enthalpy_kcal_per_mol": 75.4}